Deprotonation enthalpies, computed (isolated molecules, 298.15 K, machine-learned potential, ±1.9 kJ/mol)

O=C1CCC(S)CC1F

{"ion_formed": "O=C1CCC([S-])CC1F", "atom": "S", "deprotonation_enthalpy_kj_per_mol": 1432}
{"ion_formed": "O=C1[CH-]CC(S)CC1F", "atom": "C", "deprotonation_enthalpy_kj_per_mol": 1491}
{"ion_formed": "O=C1CCC(S)C[C-]1F", "atom": "C", "deprotonation_enthalpy_kj_per_mol": 1505}

CC(=O)C1CN=NN1

{"ion_formed": "CC(=O)C1CN=N[N-]1", "atom": "N", "deprotonation_enthalpy_kj_per_mol": 1461}
{"ion_formed": "[CH2-]C(=O)C1CN=NN1", "atom": "C", "deprotonation_enthalpy_kj_per_mol": 1477}
{"ion_formed": "CC(=O)[C-]1CN=NN1", "atom": "C", "deprotonation_enthalpy_kj_per_mol": 1483}

CSCOC(=O)CBr

{"ion_formed": "CSCOC(=O)[CH-]Br", "atom": "C", "deprotonation_enthalpy_kj_per_mol": 1479}

Cc1ccccc1O

{"ion_formed": "Cc1ccccc1[O-]", "atom": "O", "deprotonation_enthalpy_kj_per_mol": 1459}